Bond lengths and angles, calculated (isolated molecules, atoms numbered as in the SMILES, hydrogens last)

C#CC/C=C/C(=O)CC#C:

| bond | length (Å) |
| --- | --- |
| C1#C2 | 1.204 |
| C2-C3 | 1.460 |
| C3-C4 | 1.500 |
| C4=C5 | 1.334 |
| C5-C6 | 1.483 |
| C6=O7 | 1.212 |
| C6-C8 | 1.526 |
| C8-C9 | 1.459 |
| C9#C10 | 1.205 |
| C1-H11 | 1.061 |
| C3-H12 | 1.093 |
| C3-H13 | 1.093 |
| C4-H14 | 1.084 |
| C5-H15 | 1.082 |
| C8-H16 | 1.093 |
| C8-H17 | 1.088 |
| C10-H18 | 1.061 |

| angle | value (degrees) |
| --- | --- |
| C1-C2-C3 | 179.3 |
| C2-C3-C4 | 114.6 |
| C3-C4-C5 | 125.5 |
| C4-C5-C6 | 120.4 |
| C5-C6-O7 | 123.2 |
| C5-C6-C8 | 116.5 |
| O7-C6-C8 | 120.3 |
| C6-C8-C9 | 112.7 |
| C8-C9-C10 | 178.3 |

CS(=O)(=O)O[C@@H]1CCC[C@@H]1S:

| bond | length (Å) |
| --- | --- |
| C1-S2 | 1.759 |
| S2=O3 | 1.425 |
| S2=O4 | 1.418 |
| S2-O5 | 1.580 |
| O5-C6 | 1.454 |
| C6-C7 | 1.517 |
| C7-C8 | 1.545 |
| C8-C9 | 1.546 |
| C9-C10 | 1.533 |
| C10-S11 | 1.804 |
| C10-C6 | 1.522 |
| C1-H12 | 1.087 |
| C1-H13 | 1.086 |
| C1-H14 | 1.085 |
| C6-H15 | 1.088 |
| C7-H16 | 1.091 |
| C7-H17 | 1.087 |
| C8-H18 | 1.088 |
| C8-H19 | 1.087 |
| C9-H20 | 1.089 |
| C9-H21 | 1.087 |
| C10-H22 | 1.092 |
| S11-H23 | 1.338 |

| angle | value (degrees) |
| --- | --- |
| C1-S2-O3 | 108.6 |
| C1-S2-O4 | 108.9 |
| C1-S2-O5 | 102.1 |
| O3-S2-O4 | 121.2 |
| O3-S2-O5 | 109.0 |
| O4-S2-O5 | 105.4 |
| S2-O5-C6 | 118.1 |
| O5-C6-C7 | 109.4 |
| O5-C6-C10 | 106.4 |
| C7-C6-C10 | 103.0 |
| C6-C7-C8 | 104.7 |
| C7-C8-C9 | 106.0 |
| C8-C9-C10 | 104.9 |
| C9-C10-S11 | 116.3 |

CS(=O)(=O)O[C@@H]1CCC[C@H]1S:

| bond | length (Å) |
| --- | --- |
| C1-S2 | 1.753 |
| S2=O3 | 1.424 |
| S2=O4 | 1.429 |
| S2-O5 | 1.580 |
| O5-C6 | 1.465 |
| C6-C7 | 1.519 |
| C7-C8 | 1.527 |
| C8-C9 | 1.528 |
| C9-C10 | 1.539 |
| C10-S11 | 1.809 |
| C10-C6 | 1.545 |
| C1-H12 | 1.085 |
| C1-H13 | 1.087 |
| C1-H14 | 1.085 |
| C6-H15 | 1.088 |
| C7-H16 | 1.087 |
| C7-H17 | 1.092 |
| C8-H18 | 1.088 |
| C8-H19 | 1.091 |
| C9-H20 | 1.087 |
| C9-H21 | 1.092 |
| C10-H22 | 1.086 |
| S11-H23 | 1.339 |

| angle | value (degrees) |
| --- | --- |
| C1-S2-O3 | 109.7 |
| C1-S2-O4 | 110.0 |
| C1-S2-O5 | 97.6 |
| O3-S2-O4 | 118.7 |
| O3-S2-O5 | 109.6 |
| O4-S2-O5 | 109.1 |
| S2-O5-C6 | 114.4 |
| O5-C6-C7 | 106.7 |
| O5-C6-C10 | 109.4 |
| C7-C6-C10 | 105.8 |
| C6-C7-C8 | 103.6 |
| C7-C8-C9 | 102.1 |
| C8-C9-C10 | 104.2 |
| C9-C10-S11 | 110.0 |

CS[C@@H]1CN[C@]2(OC(F)(F)F)OCS[C@]12OCc1ccc[nH]1:

| bond | length (Å) |
| --- | --- |
| C1-S2 | 1.805 |
| S2-C3 | 1.796 |
| C3-C4 | 1.521 |
| C4-N5 | 1.462 |
| N5-C6 | 1.409 |
| C6-O7 | 1.438 |
| O7-C8 | 1.342 |
| C8-F9 | 1.332 |
| C8-F10 | 1.329 |
| C8-F11 | 1.335 |
| C6-O12 | 1.398 |
| O12-C13 | 1.408 |
| C13-S14 | 1.828 |
| S14-C15 | 1.831 |
| C15-O16 | 1.383 |
| O16-C17 | 1.443 |
| C17-C18 | 1.478 |
| C18:C19 | 1.376 |
| C19:C20 | 1.421 |
| C20:C21 | 1.374 |
| C21:N22 | 1.366 |
| C15-C3 | 1.529 |
| N22:C18 | 1.370 |
| C15-C6 | 1.566 |
| C1-H23 | 1.087 |
| C1-H24 | 1.088 |
| C1-H25 | 1.086 |
| C3-H26 | 1.092 |
| C4-H27 | 1.094 |
| C4-H28 | 1.088 |
| N5-H29 | 1.006 |
| C13-H30 | 1.091 |
| C13-H31 | 1.085 |
| C17-H32 | 1.089 |
| C17-H33 | 1.090 |
| C19-H34 | 1.077 |
| C20-H35 | 1.076 |
| C21-H36 | 1.075 |
| N22-H37 | 1.004 |

| angle | value (degrees) |
| --- | --- |
| C1-S2-C3 | 99.6 |
| S2-C3-C4 | 112.4 |
| S2-C3-C15 | 116.6 |
| C4-C3-C15 | 102.8 |
| C3-C4-N5 | 102.3 |
| C4-N5-C6 | 113.0 |
| N5-C6-O7 | 114.7 |
| N5-C6-O12 | 115.0 |
| N5-C6-C15 | 104.7 |
| O7-C6-O12 | 101.8 |
| O7-C6-C15 | 109.8 |
| O12-C6-C15 | 110.8 |
| C6-O7-C8 | 120.8 |
| O7-C8-F9 | 113.9 |

N[C@@H](C[N+](=O)[O-])C(F)F:

| bond | length (Å) |
| --- | --- |
| N1-C2 | 1.447 |
| C2-C3 | 1.525 |
| C3-N4 | 1.493 |
| N4=O5 | 1.219 |
| N4-O6 | 1.223 |
| C2-C7 | 1.513 |
| C7-F8 | 1.362 |
| C7-F9 | 1.358 |
| N1-H10 | 1.010 |
| N1-H11 | 1.011 |
| C2-H12 | 1.089 |
| C3-H13 | 1.088 |
| C3-H14 | 1.085 |
| C7-H15 | 1.087 |

| angle | value (degrees) |
| --- | --- |
| N1-C2-C3 | 115.5 |
| N1-C2-C7 | 107.7 |
| C3-C2-C7 | 109.3 |
| C2-C3-N4 | 109.5 |
| C3-N4-O5 | 117.6 |
| C3-N4-O6 | 117.1 |
| O5-N4-O6 | 125.3 |
| C2-C7-F8 | 109.7 |
| C2-C7-F9 | 110.3 |
| F8-C7-F9 | 107.0 |

CN1[C@@H]2[C@H](C#N)[C@@H]2C[C@H]1C(N)=O:

| bond | length (Å) |
| --- | --- |
| C1-N2 | 1.458 |
| N2-C3 | 1.431 |
| C3-C4 | 1.534 |
| C4-C5 | 1.435 |
| C5#N6 | 1.158 |
| C4-C7 | 1.521 |
| C7-C8 | 1.512 |
| C8-C9 | 1.543 |
| C9-C10 | 1.522 |
| C10-N11 | 1.351 |
| C10=O12 | 1.216 |
| C9-N2 | 1.469 |
| C7-C3 | 1.484 |
| C1-H13 | 1.089 |
| C1-H14 | 1.095 |
| C1-H15 | 1.089 |
| C3-H16 | 1.080 |
| C4-H17 | 1.080 |
| C7-H18 | 1.079 |
| C8-H19 | 1.090 |
| C8-H20 | 1.087 |
| C9-H21 | 1.092 |
| N11-H22 | 1.004 |
| N11-H23 | 1.002 |

| angle | value (degrees) |
| --- | --- |
| C1-N2-C3 | 114.7 |
| C1-N2-C9 | 113.7 |
| C3-N2-C9 | 108.6 |
| N2-C3-C4 | 120.6 |
| N2-C3-C7 | 109.3 |
| C4-C3-C7 | 60.5 |
| C3-C4-C5 | 122.4 |
| C3-C4-C7 | 58.1 |
| C5-C4-C7 | 120.9 |
| C4-C5-N6 | 179.7 |
| C4-C7-C8 | 117.8 |
| C4-C7-C3 | 61.4 |
| C8-C7-C3 | 106.9 |
| C7-C8-C9 | 104.7 |